Bond lengths and angles (calculated, isolated molecules, atoms numbered as in the SMILES, hydrogens last)

**N#C/C=C/c1onc(S(=O)(=O)CC(=O)/C=N\O)c1/C=N\OC(N)=O**

| bond | length (Å) |
| --- | --- |
| N1#C2 | 1.158 |
| C2-C3 | 1.427 |
| C3=C4 | 1.343 |
| C4-C5 | 1.447 |
| C5:O6 | 1.349 |
| O6:N7 | 1.376 |
| N7:C8 | 1.306 |
| C8-S9 | 1.771 |
| S9=O10 | 1.430 |
| S9=O11 | 1.423 |
| S9-C12 | 1.781 |
| C12-C13 | 1.516 |
| C13=O14 | 1.212 |
| C13-C15 | 1.493 |
| C15=N16 | 1.278 |
| N16-O17 | 1.386 |
| C8:C18 | 1.428 |
| C18-C19 | 1.461 |
| C19=N20 | 1.280 |
| N20-O21 | 1.397 |
| O21-C22 | 1.390 |
| C22-N23 | 1.344 |
| C22=O24 | 1.198 |
| C18:C5 | 1.374 |
| C3-H25 | 1.081 |
| C4-H26 | 1.077 |
| C12-H27 | 1.087 |
| C12-H28 | 1.088 |
| C15-H29 | 1.081 |
| O17-H30 | 0.960 |
| C19-H31 | 1.081 |
| N23-H32 | 1.002 |
| N23-H33 | 1.001 |

| angle | value (degrees) |
| --- | --- |
| N1-C2-C3 | 178.5 |
| C2-C3-C4 | 121.3 |
| C3-C4-C5 | 121.8 |
| C4-C5-O6 | 116.4 |
| C4-C5-C18 | 134.1 |
| O6-C5-C18 | 109.4 |
| C5-O6-N7 | 110.2 |
| O6-N7-C8 | 105.1 |
| N7-C8-S9 | 118.0 |
| N7-C8-C18 | 113.0 |
| S9-C8-C18 | 128.8 |
| C8-S9-O10 | 106.6 |
| C8-S9-O11 | 108.3 |
| C8-S9-C12 | 101.7 |

**C[S@](=O)c1ccc(S(C)(=O)=O)s1**

| bond | length (Å) |
| --- | --- |
| C1-S2 | 1.798 |
| S2=O3 | 1.476 |
| S2-C4 | 1.784 |
| C4:C5 | 1.369 |
| C5:C6 | 1.419 |
| C6:C7 | 1.368 |
| C7-S8 | 1.749 |
| S8-C9 | 1.765 |
| S8=O10 | 1.430 |
| S8=O11 | 1.432 |
| C7:S12 | 1.718 |
| S12:C4 | 1.715 |
| C1-H13 | 1.087 |
| C1-H14 | 1.089 |
| C1-H15 | 1.087 |
| C5-H16 | 1.079 |
| C6-H17 | 1.079 |
| C9-H18 | 1.088 |
| C9-H19 | 1.086 |
| C9-H20 | 1.086 |

| angle | value (degrees) |
| --- | --- |
| C1-S2-O3 | 107.0 |
| C1-S2-C4 | 96.2 |
| O3-S2-C4 | 105.4 |
| S2-C4-C5 | 122.8 |
| S2-C4-S12 | 124.1 |
| C5-C4-S12 | 113.0 |
| C4-C5-C6 | 111.7 |
| C5-C6-C7 | 112.0 |
| C6-C7-S8 | 126.4 |
| C6-C7-S12 | 112.8 |
| S8-C7-S12 | 120.8 |
| C7-S8-C9 | 103.7 |
| C7-S8-O10 | 107.3 |
| C7-S8-O11 | 107.3 |